# Calculated bonds broken and formed (gas phase, 298.15 K, bond dissociation enthalpies in kcal/mol, from a machine-learned potential, ±0.6 kcal/mol)

CC(=O)Oc1nc(S(C)(=O)=O)co1 + chlorine, ClCl -> CC(=O)Oc1nc(S(=O)(=O)CCl)co1 + hydrogen chloride, Cl; broken C-H in CC(=O)Oc1nc(S(C)(=O)=O)co1 104.9, Cl-Cl in chlorine, ClCl 57.8; formed C-Cl in CC(=O)Oc1nc(S(=O)(=O)CCl)co1 82.4, H-Cl in hydrogen chloride, Cl 103.0; ΔH 162.7 - 185.4 = -22.7 kcal/mol